Calculated tautomers (gas phase, 298.15 K, ±0.03 eV):

| tautomer A | tautomer B | ΔH (A to B) (eV) | ΔG (A to B) (eV) | B at equilibrium (%) |
| --- | --- | --- | --- | --- |
| COC(=O)COC(=O)C(=O)C(O)OC | COC(=O)COC(=O)C(O)C(=O)OC | -0.876 | -0.861 | >99 |
| COC(=O)C(O)=C(O)OC=C(O)OC | COC(=O)COC(=O)C(O)C(=O)OC | -1.763 | -1.782 | >99 |
| COC(=O)C(=O)C(O)OC=C(O)OC | COC(=O)COC(=O)C(O)C(=O)OC | -1.855 | -1.884 | >99 |
| COC(=O)COC(O)=C(O)C(=O)OC | COC(=O)COC(=O)C(O)C(=O)OC | -0.670 | -0.687 | >99 |
| COC(O)=COC(=O)C(O)C(C)C | COC(=O)COC(=O)C(O)C(C)C | -1.224 | -1.223 | >99 |
| COC(=O)COC(O)=C(O)C(C)C | COC(=O)COC(=O)C(O)C(C)C | -1.197 | -1.179 | >99 |
| COC(=O)COC(O)C(=O)C(C)C | COC(=O)COC(=O)C(O)C(C)C | -0.669 | -0.650 | >99 |
| COC(O)=COC(O)C(O)=C(C)C | COC(=O)COC(=O)C(O)C(C)C | -2.333 | -2.272 | >99 |
| COC(=O)COC(O)=C(O)C(F)(F)F | COC(=O)COC(=O)C(O)C(F)(F)F | -1.073 | -1.079 | >99 |
| COC(O)=COC(O)C(=O)C(F)(F)F | COC(=O)COC(=O)C(O)C(F)(F)F | -2.028 | -2.023 | >99 |
| COC(O)=COC(O)=C(O)C(F)(F)F | COC(=O)COC(=O)C(O)C(F)(F)F | -2.250 | -2.256 | >99 |
| COC(=O)COC(O)C(=O)C(F)(F)F | COC(=O)COC(=O)C(O)C(F)(F)F | -0.930 | -0.913 | >99 |
| COC(O)=COC(=O)C(O)=C(N)O | COC(=O)COC(=O)C(O)C(N)=O | -1.712 | -1.694 | >99 |
| COC(=O)COC(=O)C(O)=C(N)O | COC(=O)COC(=O)C(O)C(N)=O | -0.520 | -0.496 | >99 |
| COC(O)=COC(O)C(=O)C(N)=O | COC(=O)COC(=O)C(O)C(N)=O | -1.861 | -1.853 | >99 |
| COC(O)=COC(O)C(=O)C(=N)O | COC(=O)COC(=O)C(O)C(N)=O | -2.314 | -2.349 | >99 |